Enthalpies of isomers of C12H17N (computed, gas phase, 298.15 K, ±1 kJ/mol)

isomer: ΔH relative to the lowest isomer listed (kJ/mol)
C[C@H]1CCC[C@@H]1Cc1ccccn1: 0.0
C[C@H]1CCC[C@H]1Cc1ccccn1: 5.4